**Proton affinities, calculated (isolated molecules, 298.15 K, ±2 kJ/mol)**

**O=C(C=CC(O)O)C1CO1**

| ion formed | atom | proton affinity (kJ/mol) |
| --- | --- | --- |
| OC(O)C=CC(=[OH+])C1CO1 | O | 862.5 |
| O=C(C=CC(O)O)C1C[OH+]1 | O | 815.9 |

**O=C(C=CC(O)Oc1ccccc1)[N+](=O)[O-]**

| ion formed | atom | proton affinity (kJ/mol) |
| --- | --- | --- |
| O=C(C=CC(O)[OH+]c1ccccc1)[N+](=O)[O-] | O | 806.7 |
| O=C(C=CC([OH2+])Oc1ccccc1)[N+](=O)[O-] | O | 787.1 |